# Bonds broken and formed, calculated (isolated molecules, 298.15 K, bond dissociation enthalpies in kcal/mol, ±0.5 kcal/mol)

CC(C)(C)CCCCl + methane (C) -> ethane (CC) + CC(C)CCCCl
Broken: C-C in CC(C)(C)CCCCl 86.6, C-H in methane (C) 104.7
Formed: C-C in ethane (CC) 90.0, C-H in CC(C)CCCCl 96.4
ΔH = 191.3 - 186.4 = 4.9 kcal/mol

CC(C)C(Cl)CCc1cccs1 + ammonia (N) -> CC(C)N + ClCCCc1cccs1
Broken: C-C in CC(C)C(Cl)CCc1cccs1 87.2, N-H in ammonia (N) 107.2
Formed: C-N in CC(C)N 85.9, C-H in ClCCCc1cccs1 98.2
ΔH = 194.4 - 184.1 = 10.3 kcal/mol